Reaction enthalpies from bond strengths (computed, gas phase, 298.15 K, bond dissociation enthalpies in kcal/mol, machine-learned potential, ±0.5 kcal/mol):

Oc1ccc(C2CC2)cc1 + S (hydrogen sulfide) -> Sc1ccc(C2CC2)cc1 + O (water); broken C-O in Oc1ccc(C2CC2)cc1 111.3, S-H in S (hydrogen sulfide) 90.9; formed C-S in Sc1ccc(C2CC2)cc1 87.9, O-H in O (water) 118.6; ΔH 202.2 - 206.5 = -4.3 kcal/mol

Oc1ccc(Cl)cc1 + O (water) -> Oc1ccc(Cl)c(O)c1 + [H][H] (hydrogen); broken C-H in Oc1ccc(Cl)cc1 114.5, O-H in O (water) 118.6; formed C-O in Oc1ccc(Cl)c(O)c1 114.9, H-H in [H][H] (hydrogen) 104.1; ΔH 233.1 - 219.0 = 14.1 kcal/mol